Geometry and vibrations (calculated, isolated molecules, Å, at the energy minimum)

C#CC/C=N/CBr, C5H6BrN

13
C5H6BrN
H -0.5124 2.0596 -2.2853
N 0.4208 0.6022 -1.1417
C 0.5717 -1.2220 0.4275
C 0.2488 0.1937 0.0472
Br 1.7103 2.9822 -1.7501
C -0.5327 -1.8424 1.1574
H -0.3945 2.4774 -0.5439
H -0.1328 0.8441 0.8411
H -2.2735 -2.7520 2.2869
H 1.4616 -1.2193 1.0620
C -1.4599 -2.3193 1.7601
H 0.8073 -1.7807 -0.4759
C 0.0853 1.9765 -1.3853

Frequencies (harmonic, cm-1): 31, 78, 86, 224, 294, 319, 330, 503, 531, 649, 664, 678, 841, 948, 958, 1008, 1078, 1109, 1214, 1240, 1282, 1313, 1395, 1466, 1500, 1717, 2181, 3033, 3042, 3052, 3117, 3163, 3464
Zero-point energy: 60.8 kcal/mol
Entropy at 298.15 K (vibrations below 60 cm^-1 counted as 60): 383.2 J/(mol K)
Rotational constants (GHz): 10.373, 0.494, 0.484

Cc1cnc2n[nH]cc2c1NCc1[nH]nc2c1SCCC2, C14H16N6S

37
C14H16N6S
H 2.5567 0.7575 0.7052
N 0.5604 -1.5125 1.0997
C 1.4944 0.7149 0.4614
H 1.3531 1.6650 2.3009
C -1.2915 1.7635 0.3164
H 0.8479 -4.8150 -0.9985
C 1.4824 -3.7335 -2.7644
C -1.2665 1.0940 -0.9084
H 0.2844 -1.2455 2.0273
H 0.0821 1.9672 4.2373
H 0.8297 3.3988 3.5279
S 1.8561 -0.9836 -2.5295
H -2.5297 3.9599 3.1552
H 2.5328 -3.7933 -2.4748
C -0.4530 1.9002 1.4557
C 0.7046 -2.7303 -0.6240
H -0.5649 0.4286 -1.3794
H 1.2889 -4.5444 -3.4681
H 1.7733 -2.3607 -4.4199
N -3.0041 3.2521 1.3062
H -2.7224 1.1123 -2.4176
C -0.9292 2.7032 2.4778
H 1.3557 1.3204 -0.4391
H -0.6702 3.5468 4.4276
C 1.2385 -2.4052 -3.4729
C -2.1918 3.3355 2.3337
H -0.4513 -4.0145 -1.8590
N -2.4211 1.4238 -1.5121
C -2.5415 2.4634 0.3083
C -0.1288 2.9116 3.7302
C 0.5876 -3.9052 -1.5381
C 1.1059 -0.6979 0.1706
C 1.2200 -1.4616 -0.9733
H 0.1753 -2.2668 -3.6731
N 0.7664 1.2547 1.5957
N -3.2252 2.2446 -0.8259
N 0.2952 -2.7481 0.6409

Frequencies (harmonic, cm-1): 18, 28, 37, 80, 100, 124, 133, 158, 185, 214, 247, 272, 283, 291, 315, 329, 334, 368, 385, 439, 452, 491, 498, 535, 554, 565, 567, 599, 611, 663, 668, 675, 688, 690, 702, 725, 766, 769, 778, 811, 851, 900, 933, 939, 951, 969, 997, 1038, 1052, 1058, 1065, 1070, 1093, 1108, 1130, 1155, 1166, 1173, 1211, 1243, 1272, 1279, 1298, 1311, 1313, 1320, 1358, 1363, 1371, 1374, 1379, 1405, 1414, 1430, 1449, 1472, 1485, 1487, 1493, 1495, 1497, 1504, 1513, 1519, 1528, 1564, 1596, 1603, 1667, 3008, 3023, 3034, 3043, 3048, 3063, 3074, 3091, 3100, 3116, 3124, 3138, 3263, 3627, 3669, 3670
Zero-point energy: 187.4 kcal/mol
Entropy at 298.15 K (vibrations below 60 cm^-1 counted as 60): 562.2 J/(mol K)
Rotational constants (GHz): 0.577, 0.176, 0.155

O=C(N[C@H]1CC[C@H]2CC[C@@H]2O1)c1ncc2cccnc2n1, C15H16N4O2

37
C15H16N4O2
O 1.9251 1.5268 -1.8240
H 1.1739 5.0035 3.9800
C -1.0341 -4.2895 -1.1383
H -2.6464 -3.5564 -2.4387
H -3.0388 -3.2446 -0.7238
H -2.2428 2.5263 4.7565
H -1.0862 -5.3081 -1.5107
C 0.6739 3.4770 2.5278
C -0.5592 3.8626 4.5280
C -2.2390 -3.3393 -1.4529
N 0.1985 0.2371 -1.1020
N -1.2688 2.1046 3.0191
C 1.2320 -2.7291 -1.7211
H -0.3155 -3.4852 -2.9827
N 1.8536 3.0182 0.4979
O -1.2313 -1.1046 -2.3515
C -0.2273 2.4394 2.2162
H -0.8087 -4.2978 -0.0729
H 1.3995 -2.4831 -0.6698
H -0.7543 4.3778 5.4563
H 0.0382 0.2281 -3.1702
C -1.4078 2.8027 4.1242
H -0.5584 0.2226 -0.4357
H 2.1380 -0.8667 -2.4508
N -0.0779 1.7247 1.0739
C 0.9281 2.0457 0.2941
H 2.4409 4.4943 1.7893
C -0.1592 -3.2789 -1.9192
C 1.2326 -1.4559 -2.5872
C 0.0499 -0.4962 -2.3563
C 0.4920 4.2040 3.7228
H -0.9641 -1.9335 -0.4866
H 2.0334 -3.3949 -2.0418
H 1.1947 -1.7532 -3.6377
C -1.1786 -2.2416 -1.5187
C 1.7143 3.7109 1.5993
C 1.0796 1.2525 -0.9926

Frequencies (harmonic, cm-1): 19, 31, 47, 70, 87, 126, 168, 174, 214, 232, 252, 295, 311, 361, 372, 407, 414, 437, 470, 485, 512, 521, 536, 552, 571, 607, 618, 656, 664, 718, 776, 797, 801, 807, 810, 839, 854, 867, 898, 906, 938, 954, 961, 968, 970, 987, 1008, 1009, 1026, 1053, 1061, 1110, 1132, 1139, 1143, 1159, 1176, 1190, 1200, 1215, 1225, 1237, 1248, 1253, 1262, 1288, 1312, 1322, 1329, 1338, 1362, 1364, 1382, 1397, 1400, 1427, 1437, 1448, 1482, 1489, 1491, 1504, 1505, 1514, 1538, 1594, 1633, 1653, 1754, 2979, 3027, 3039, 3045, 3074, 3079, 3082, 3090, 3116, 3139, 3149, 3149, 3169, 3186, 3215, 3594
Zero-point energy: 188.7 kcal/mol
Entropy at 298.15 K (vibrations below 60 cm^-1 counted as 60): 542.6 J/(mol K)
Rotational constants (GHz): 0.636, 0.157, 0.133

Fc1cccc(Oc2ccccn2)c1, C11H8FNO

22
C11H8FNO
C -3.3466 -0.6301 -0.2644
H 4.3219 1.0656 -1.4641
H -1.8756 -2.1450 -0.7274
C -2.0811 -1.2078 -0.2329
O 0.1619 -1.1967 0.5474
N 1.0821 0.4471 -0.7907
C 2.1873 1.0111 -1.3028
C 1.2534 -0.5746 0.0199
C -3.5934 0.5784 0.3744
H -4.5654 1.0468 0.3596
C 3.4682 0.5739 -1.0240
H 2.5467 -1.9477 1.0525
C 3.6184 -0.5139 -0.1619
C -1.0645 -0.5624 0.4503
H 2.0190 1.8480 -1.9671
H 4.6015 -0.8870 0.0870
C -1.2790 0.6425 1.1060
C 2.4953 -1.1078 0.3768
C -2.5465 1.1860 1.0460
H -4.1467 -1.1255 -0.7947
F -2.7705 2.3528 1.6727
H -0.4865 1.1463 1.6374

Frequencies (harmonic, cm-1): 18, 39, 73, 192, 238, 244, 313, 336, 418, 456, 468, 519, 524, 567, 581, 632, 669, 700, 747, 757, 791, 797, 859, 883, 885, 904, 979, 982, 984, 1007, 1008, 1023, 1062, 1091, 1121, 1149, 1159, 1175, 1278, 1287, 1295, 1319, 1331, 1338, 1467, 1482, 1507, 1527, 1625, 1642, 1652, 1662, 3183, 3197, 3198, 3218, 3218, 3223, 3224, 3225
Zero-point energy: 103.6 kcal/mol
Entropy at 298.15 K (vibrations below 60 cm^-1 counted as 60): 430.9 J/(mol K)
Rotational constants (GHz): 1.638, 0.387, 0.351